# Proton affinities, computed (isolated molecules, 298.15 K, machine-learned potential, ±2 kJ/mol)

## NC(=O)c1ccc(F)o1

ion formed	atom	proton affinity (kJ/mol)
NC(=[OH+])c1ccc(F)o1	O	872

## NCc1ccc(Br)o1

ion formed	atom	proton affinity (kJ/mol)
[NH3+]Cc1ccc(Br)o1	N	904

## Nc1ccc(C2CC2)o1

ion formed	atom	proton affinity (kJ/mol)
[NH3+]c1ccc(C2CC2)o1	N	866